Star of single atoms of Be and O, Be10O11, calculated

Start (Å):
O 0.00 5.78 0.05
Be -0.46 4.32 -0.01
O -0.99 2.69 -0.04
Be -1.52 1.02 -0.08
O -2.00 -0.56 0.01
Be -2.68 -2.07 -0.08
O -3.19 -3.74 -0.04
Be -1.56 -3.33 -0.12
O -0.14 -2.28 -0.04
Be 1.21 -1.41 -0.05
O 2.54 -0.40 0.02
Be 3.97 0.50 -0.02
O 5.24 1.64 0.09
Be 2.51 1.82 -0.10
O 0.82 1.75 0.00
Be -2.53 1.81 -0.12
O -4.32 1.86 -0.05
Be -4.01 0.71 0.01
O 1.55 -3.52 0.09
Be 2.90 -4.27 -0.05
O 2.56 -2.20 0.04

Relaxed: Be10O11
Energy released: 39.6 eV, ±2%